Reaction enthalpies from bond strengths (computed, isolated molecules, 298.15 K, bond dissociation enthalpies in kJ/mol, ±2 kJ/mol)

C=CCC=CC(=O)CC(C)C + OO → CC(C)O + C=CCC=CC(=O)CO: ΔH -223.8 kJ/mol
  broken: C-C in C=CCC=CC(=O)CC(C)C 346.7, O-O in OO 209.5
  formed: C-O in CC(C)O 398.9, C-O in C=CCC=CC(=O)CO 381.1

CCOc1nc2nc(NC(C)=O)nnc2nc1C(F)(F)F + F → CC(=O)F + CCOc1nc2nc(N)nnc2nc1C(F)(F)F: ΔH 5.0 kJ/mol
  broken: C-N in CCOc1nc2nc(NC(C)=O)nnc2nc1C(F)(F)F 387.2, F-H in F 570.3
  formed: C-F in CC(=O)F 509.2, N-H in CCOc1nc2nc(N)nnc2nc1C(F)(F)F 443.3

CC(CF)CCN + F → NCF + CC(C)CF: ΔH 13.3 kJ/mol
  broken: C-C in CC(CF)CCN 343.7, F-H in F 570.3
  formed: C-F in NCF 475.2, C-H in CC(C)CF 425.5